A distorted molecule, calculated positions (nm) and forces (kJ/mol/nm, ±9). Atoms in the order of the SMILES, hydrogens last

## C=C[C@@H](Cl)OC/C=C\C#N

Energy above the relaxed shape: 33.8 kJ/mol

18
positions, forces
C -0.2217 0.0137 0.2791 -10 -52 16
C -0.1592 0.0894 0.1896 315 80 -169
C -0.1345 0.0440 0.0504 1661 792 -279
Cl -0.2401 0.1420 -0.0624 469 -218 229
O 0.0120 0.0644 0.0167 -4119 -45 1995
C 0.0378 0.0046 -0.1041 1027 -253 -1076
C 0.1821 0.0353 -0.1232 319 -304 -655
C 0.2743 -0.0530 -0.1627 64 25 3
C 0.2428 -0.1903 -0.1882 14 91 -3
N 0.2178 -0.3014 -0.2088 -16 -75 -11
H -0.2387 0.0488 0.3798 -13 4 -24
H -0.2579 -0.0850 0.2538 9 -10 4
H -0.1228 0.1885 0.2134 -27 -22 3
H -0.1664 -0.0589 0.0338 366 20 -75
H -0.0210 0.0491 -0.1850 -44 20 -19
H 0.0196 -0.1032 -0.1031 -11 -26 22
H 0.2120 0.1376 -0.1045 -37 -5 7
H 0.3771 -0.0237 -0.1775 30 -22 32